# Computed geometry and vibrations (isolated molecules, Å, at the energy minimum)

## NC/C=C\S, C3H7NS

12
C3H7NS
H -1.14 0.27 -2.44
N -0.09 -0.28 1.48
S -1.32 1.87 -0.66
H 0.45 -1.28 -1.58
H 1.63 -1.06 0.46
H -0.65 -1.12 1.45
H -1.00 1.47 0.58
C 0.18 -0.43 -0.96
H 1.39 0.68 0.39
C 0.87 -0.28 0.37
H 0.39 -0.27 2.36
C -0.72 0.43 -1.45

Vibrational wavenumbers, cm⁻¹: 107, 183, 239, 329, 446, 484, 601, 694, 745, 854, 924, 952, 982, 1060, 1093, 1180, 1238, 1315, 1380, 1432, 1519, 1639, 1659, 2618, 3013, 3050, 3170, 3192, 3499, 3589
Zero-point energy: 258.3 kJ/mol
Entropy at 298.15 K (vibrations below 60 cm^-1 counted as 60): 326.2 J/(mol K)
Rotational constants (GHz): 6.693, 2.713, 2.096

## CO[C@H]1SC[C@@H]1OC, C5H10O2S

18
C5H10O2S
H -0.20 1.10 -0.91
H -0.84 -0.03 -2.89
H -1.11 -1.78 -2.78
C -1.23 -0.84 -2.27
C -0.94 1.00 1.79
O -0.51 -0.93 -1.05
H 3.33 0.26 0.75
H -1.23 0.65 2.77
H 2.18 -0.30 -0.50
C 0.10 0.16 1.05
C -0.56 0.25 -0.33
C 2.36 -0.19 0.58
O 1.39 0.66 1.17
H -0.65 2.05 1.82
H 0.04 -0.89 1.37
H 2.33 -1.18 1.04
H -2.29 -0.66 -2.07
S -2.18 0.69 0.47

Vibrational wavenumbers, cm⁻¹: 67, 87, 115, 179, 183, 210, 263, 347, 372, 480, 481, 547, 714, 764, 867, 978, 1019, 1036, 1099, 1119, 1159, 1167, 1184, 1188, 1204, 1223, 1239, 1259, 1309, 1366, 1409, 1483, 1484, 1498, 1501, 1502, 1512, 1516, 3006, 3012, 3017, 3028, 3069, 3076, 3092, 3148, 3155, 3162
Zero-point energy: 394.1 kJ/mol
Entropy at 298.15 K (vibrations below 60 cm^-1 counted as 60): 397.2 J/(mol K)
Rotational constants (GHz): 2.134, 1.515, 0.934

## COCCC(=N)OCc1cccs1, C9H13NO2S

26
C9H13NO2S
H 0.20 -2.19 2.26
H -1.89 -4.13 3.17
O -1.85 -2.33 2.15
S 0.29 1.93 -3.39
C 1.61 2.75 -4.10
C 0.15 1.75 -0.59
H -0.88 2.11 -0.56
C -0.49 -1.75 0.27
H -2.98 -2.85 3.75
O 0.14 0.32 -0.61
C 2.05 2.94 -1.84
H 0.41 -2.04 -0.26
H -1.34 -2.03 -0.37
C -0.48 -0.26 0.44
H -1.42 -0.18 2.05
H 3.37 3.80 -3.40
H 2.59 3.23 -0.94
C 0.88 2.22 -1.80
H -0.42 -3.59 1.38
H 0.65 2.11 0.31
N -0.96 0.44 1.38
C 2.47 3.24 -3.16
H -1.23 -2.75 4.09
H 1.69 2.83 -5.17
C -1.99 -3.05 3.35
C -0.58 -2.52 1.57

Vibrational wavenumbers, cm⁻¹: 19, 24, 58, 59, 90, 120, 147, 207, 232, 252, 275, 300, 313, 391, 494, 525, 564, 584, 619, 678, 713, 716, 767, 842, 854, 870, 903, 916, 919, 996, 1008, 1024, 1053, 1063, 1099, 1105, 1136, 1170, 1188, 1211, 1214, 1244, 1258, 1287, 1294, 1340, 1377, 1400, 1427, 1450, 1468, 1483, 1486, 1501, 1506, 1513, 1529, 1587, 1711, 2985, 2999, 3023, 3056, 3060, 3062, 3110, 3110, 3145, 3209, 3224, 3254, 3514
Zero-point energy: 558.2 kJ/mol
Entropy at 298.15 K (vibrations below 60 cm^-1 counted as 60): 493.7 J/(mol K)
Rotational constants (GHz): 2.655, 0.233, 0.226